Conformers of O/N=C\c1ccc(S)cc1F, calculated (gas phase, atoms numbered as in the SMILES, hydrogens last, ±0.004 eV)

conformer,shape,energy above the lowest (eV)
1,H12-O1-N2-C3 179°; N2-C3-C4-C5 5°; C6-C7-S8-H16 4°,0.000
2,H12-O1-N2-C3 -179°; N2-C3-C4-C5 -8°; C6-C7-S8-H16 177°,0.003
3,H12-O1-N2-C3 180°; N2-C3-C4-C5 127°; C6-C7-S8-H16 -180°,0.110
4,H12-O1-N2-C3 -179°; N2-C3-C4-C5 -127°; C6-C7-S8-H16 0°,0.111

17
O/N=C\c1ccc(S)cc1F conformer 1, 0.000 eV
O 1.56 0.41 2.80
N 0.21 0.32 3.18
C -0.59 0.15 2.19
C -0.35 0.04 0.75
C 0.90 0.01 0.11
C 1.00 -0.11 -1.27
C -0.15 -0.19 -2.06
S -0.09 -0.33 -3.81
C -1.40 -0.16 -1.45
C -1.47 -0.05 -0.08
F -2.69 -0.02 0.47
H 1.99 0.54 3.65
H -1.62 0.09 2.51
H 1.79 0.07 0.70
H 1.98 -0.13 -1.73
H 1.24 -0.40 -3.92
H -2.31 -0.23 -2.03

17
O/N=C\c1ccc(S)cc1F conformer 2, 0.003 eV
O 2.01 1.04 -2.41
N 1.52 2.20 -1.80
C 0.71 1.97 -0.83
C 0.21 0.72 -0.26
C 0.42 -0.58 -0.76
C -0.13 -1.69 -0.14
C -0.90 -1.55 1.02
S -1.55 -3.01 1.75
C -1.12 -0.28 1.54
C -0.57 0.81 0.90
F -0.80 2.02 1.43
H 2.60 1.40 -3.08
H 0.36 2.88 -0.38
H 1.01 -0.71 -1.65
H 0.05 -2.67 -0.55
H -2.12 -2.41 2.80
H -1.71 -0.12 2.43

17
O/N=C\c1ccc(S)cc1F conformer 3, 0.110 eV
O -1.54 2.43 0.95
N -1.10 2.94 -0.27
C -0.41 2.08 -0.92
C -0.06 0.71 -0.52
C -0.35 -0.36 -1.37
C -0.05 -1.67 -1.03
C 0.57 -1.94 0.19
S 0.93 -3.62 0.57
C 0.89 -0.89 1.05
C 0.57 0.40 0.68
F 0.93 1.39 1.50
H -2.03 3.18 1.32
H -0.10 2.43 -1.90
H -0.83 -0.15 -2.32
H -0.29 -2.48 -1.71
H 1.47 -3.39 1.77
H 1.39 -1.06 1.99

17
O/N=C\c1ccc(S)cc1F conformer 4, 0.111 eV
O 2.19 1.24 1.78
N 1.07 1.87 2.32
C -0.01 1.49 1.75
C -0.16 0.52 0.65
C -0.86 0.88 -0.50
C -1.02 -0.00 -1.56
C -0.48 -1.29 -1.48
S -0.63 -2.47 -2.77
C 0.19 -1.68 -0.32
C 0.34 -0.78 0.71
F 0.94 -1.20 1.82
H 2.90 1.60 2.31
H -0.90 2.00 2.12
H -1.28 1.87 -0.57
H -1.56 0.31 -2.44
H -1.32 -1.69 -3.61
H 0.60 -2.67 -0.21